**Conformers (computed, gas phase, atoms numbered as in the SMILES, hydrogens last, ±0.004 eV)**

C[C@@H]1C[C@@H]2[C@@H]1N([C@@H](C)C(F)(F)F)[C@H](C)O[C@H]2C#N:

conformer: shape | energy above the lowest (eV)
- 1: C5-N6-C7-C8 -48°; N6-C7-C9-F10 174° | 0.000
- 2: C5-N6-C7-C8 93°; N6-C7-C9-F10 58°; C3 on C4 equatorial; C2 on C5 equatorial; C7 on N6 axial; C14 on C13 axial; C17 on C16 equatorial | 0.173
- 3: C5-N6-C7-C8 162°; N6-C7-C9-F10 158°; C3 on C4 equatorial; C2 on C5 equatorial; C7 on N6 equatorial; C14 on C13 axial; C17 on C16 equatorial | 0.251

C[C@@H]1C[C@@H]2[C@H]1N([C@H](C)C(F)(F)F)[C@@H](C)O[C@H]2C#N:

- 1: C5-N6-C7-C8 43°; N6-C7-C9-F10 65° | 0.000
- 2: C5-N6-C7-C8 -150°; N6-C7-C9-F10 -169° | 0.160
- 3: C5-N6-C7-C8 -153°; N6-C7-C9-F10 -168° | 0.191
- 4: C5-N6-C7-C8 16°; N6-C7-C9-F10 -172° | 0.235

C[C@@H]1C[C@H]2[C@@H](C(=O)CCS(=O)(=O)c3cnco3)[C@@]2(Cl)N1:

- 1: C4-C5-C6-O7 0°; C5-C6-C8-C9 -149°; C6-C8-C9-S10 78°; C8-C9-S10-O11 -47°; C9-S10-C13-C14 104°; hydrogen bond N20-H···O11 2.13 Å | 0.000
- 2: C4-C5-C6-O7 8°; C5-C6-C8-C9 -146°; C6-C8-C9-S10 81°; C8-C9-S10-O11 -60°; C9-S10-C13-C14 110°; hydrogen bond N20-H···O11 2.20 Å | 0.027
- 3: C4-C5-C6-O7 -37°; C5-C6-C8-C9 173°; C6-C8-C9-S10 94°; C8-C9-S10-O11 46°; C9-S10-C13-C14 102° | 0.033
- 4: C4-C5-C6-O7 -35°; C5-C6-C8-C9 -170°; C6-C8-C9-S10 73°; C8-C9-S10-O11 21°; C9-S10-C13-C14 128°; hydrogen bond N20-H···O11 2.21 Å | 0.095
- 5: C4-C5-C6-O7 -48°; C5-C6-C8-C9 40°; C6-C8-C9-S10 66°; C8-C9-S10-O11 171°; C9-S10-C13-C14 101° | 0.134

C[C@@H]1C[C@@H]2[C@@H](C[C@@H](S(C)(=O)=O)OC[C@H]2[C@@H](N)c2ncc[nH]2)[C@H](Cl)N1:

- 1: C6-C7-S8-C9 59°; C13-C14-C15-N16 -166°; C14-C15-N16-H43 86°; C14-C15-C17-N18 -97°; C1 on C2 axial; C14 on C4 equatorial; C6 on C5 axial; Cl23 on C22 axial; hydrogen bond N21-H···O12 2.15 Å | 0.000
- 2: C6-C7-S8-C9 -172°; C13-C14-C15-N16 -38°; C14-C15-N16-H43 177°; C14-C15-C17-N18 121°; C1 on C2 axial; C14 on C4 equatorial; C6 on C5 axial; Cl23 on C22 axial; hydrogen bond N21-H···O12 2.14 Å | 0.035
- 3: C6-C7-S8-C9 69°; C13-C14-C15-N16 76°; C14-C15-N16-H43 -60°; C14-C15-C17-N18 26°; C1 on C2 axial; C14 on C4 equatorial; C6 on C5 axial; Cl23 on C22 axial | 0.036
- 4: C6-C7-S8-C9 -175°; C13-C14-C15-N16 -72°; C14-C15-N16-H43 -71°; C14-C15-C17-N18 37°; C1 on C2 equatorial; C14 on C4 axial; C6 on C5 equatorial; Cl23 on C22 equatorial | 0.074
- 5: C6-C7-S8-C9 -175°; C13-C14-C15-N16 78°; C14-C15-N16-H43 -158°; C14-C15-C17-N18 -124°; C1 on C2 equatorial; C14 on C4 axial; C6 on C5 equatorial; Cl23 on C22 equatorial | 0.107

C[C@@H]1C[C@@H]2[C@@H](C[C@@H]1NCn1nnnc1O)[C@@H](N(C)C)CN2C(N)=O:

- 1: C6-C7-N8-C9 171°; C7-N8-C9-N10 -55°; N8-C9-N10-N11 100°; N13-C14-O15-H39 2°; C5-C16-N17-C18 -169°; C1 on C2 axial; N21 on C4 equatorial; C16 on C5 equatorial; N8 on C7 equatorial | 0.000
- 2: C6-C7-N8-C9 165°; C7-N8-C9-N10 -58°; N8-C9-N10-N11 -69°; N13-C14-O15-H39 -1°; C5-C16-N17-C18 67°; C1 on C2 axial; N21 on C4 equatorial; C16 on C5 equatorial; N8 on C7 equatorial | 0.060
- 3: C6-C7-N8-C9 172°; C7-N8-C9-N10 -55°; N8-C9-N10-N11 101°; N13-C14-O15-H39 2°; C5-C16-N17-C18 -77°; C1 on C2 axial; N21 on C4 equatorial; C16 on C5 equatorial; N8 on C7 equatorial | 0.064
- 4: C6-C7-N8-C9 91°; C7-N8-C9-N10 -57°; N8-C9-N10-N11 95°; N13-C14-O15-H39 0°; C5-C16-N17-C18 69°; C1 on C2 axial; N21 on C4 equatorial; C16 on C5 equatorial; N8 on C7 equatorial | 0.080

C[C@@H]1C[C@H]2[C@@H](C[C@@H]1NCn1nnnc1O)[C@@H](N(C)C)CN2C(N)=O:

- 1: C6-C7-N8-C9 166°; C7-N8-C9-N10 98°; N8-C9-N10-N11 67°; N13-C14-O15-H39 0°; C5-C16-N17-C18 -65°; C1 on C2 axial; N21 on C4 axial; C16 on C5 equatorial; N8 on C7 equatorial | 0.000
- 2: C6-C7-N8-C9 66°; C7-N8-C9-N10 168°; N8-C9-N10-N11 91°; N13-C14-O15-H39 0°; C5-C16-N17-C18 -65°; C1 on C2 axial; N21 on C4 axial; C16 on C5 equatorial; N8 on C7 equatorial | 0.017
- 3: C6-C7-N8-C9 160°; C7-N8-C9-N10 -58°; N8-C9-N10-N11 -65°; N13-C14-O15-H39 -1°; C5-C16-N17-C18 169° | 0.141
- 4: C6-C7-N8-C9 153°; C7-N8-C9-N10 -57°; N8-C9-N10-N11 106°; N13-C14-O15-H39 2°; C5-C16-N17-C18 170° | 0.172
- 5: C6-C7-N8-C9 60°; C7-N8-C9-N10 164°; N8-C9-N10-N11 -99°; N13-C14-O15-H39 -1°; C5-C16-N17-C18 -65° | 0.231